Proton affinities, calculated (isolated molecules, 298.15 K, ±0.4 kcal/mol)

CN(C)C=CCC#N:

| ion formed | atom | proton affinity (kcal/mol) |
| --- | --- | --- |
| C[NH+](C)C=CCC#N | N | 215.7 |
| CN(C)C=CCC#[NH+] | N | 197.8 |

CN(C)C=CCCl:

| ion formed | atom | proton affinity (kcal/mol) |
| --- | --- | --- |
| C[NH+](C)C=CCCl | N | 217.8 |

CN(C)C=CCO:

| ion formed | atom | proton affinity (kcal/mol) |
| --- | --- | --- |
| C[NH+](C)C=CCO | N | 222.9 |

CN(C)C=CCl:

| ion formed | atom | proton affinity (kcal/mol) |
| --- | --- | --- |
| C[NH+](C)C=CCl | N | 218.9 |